## Computed conformers of O=C/C=C\OC[C@H]1CO1 (isolated molecules, atoms numbered as in the SMILES, hydrogens last, ±0.004 eV)

conformer: shape, relative energy (eV)
1: O1-C2-C3-C4 180°; C3-C4-O5-C6 173°; C4-O5-C6-C7 -81°; O5-C6-C7-C8 -18°, 0.000
2: O1-C2-C3-C4 180°; C3-C4-O5-C6 -177°; C4-O5-C6-C7 72°; O5-C6-C7-C8 -152°, 0.005
3: O1-C2-C3-C4 179°; C3-C4-O5-C6 167°; C4-O5-C6-C7 -80°; O5-C6-C7-C8 99°, 0.060
4: O1-C2-C3-C4 179°; C3-C4-O5-C6 175°; C4-O5-C6-C7 173°; O5-C6-C7-C8 95°, 0.066